**Enthalpies of isomers of C11H11F3N4O, computed (isolated molecules, 298.15 K, from a machine-learned potential, ±0.8 kcal/mol)**

| isomer | enthalpy above the lowest of these (kcal/mol) |
| --- | --- |
| FC(F)(F)O[C@@H]1[C@H]2C[C@H](/C=N/c3ncncn3)C[C@H]21 | 0.0 |
| CN(C)c1cccc2nc(NO)nc(C(F)(F)F)c12 | 11.9 |
| C[C@H]1Cc2c(cnnc2C#N)[C@](F)(C(F)F)[C@@H]1NO | 40.9 |